Acidities, calculated (isolated molecules, 298.15 K, ±2 kJ/mol)

CC(=O)Nc1nc(O)cc(C#N)n1

| ion formed | atom | deprotonation enthalpy (kJ/mol) |
| --- | --- | --- |
| CC(=O)Nc1nc([O-])cc(C#N)n1 | O | 1327 |
| CC(=O)[N-]c1nc(O)cc(C#N)n1 | N | 1417 |
| [CH2-]C(=O)Nc1nc(O)cc(C#N)n1 | C | 1489 |

CC(=O)Nc1nc(S)cc(C(C)C)n1

| ion formed | atom | deprotonation enthalpy (kJ/mol) |
| --- | --- | --- |
| CC(=O)Nc1nc([S-])cc(C(C)C)n1 | S | 1361 |
| CC(=O)[N-]c1nc(S)cc(C(C)C)n1 | N | 1452 |
| [CH2-]C(=O)Nc1nc(S)cc(C(C)C)n1 | C | 1523 |